Computed bond lengths and angles (isolated molecules, atoms numbered as in the SMILES, hydrogens last):

CSC[P@](C)[C@@H]1CCCNC1

bond: length (Å)
C1-S2: 1.801
S2-C3: 1.806
C3-P4: 1.847
P4-C5: 1.838
P4-C6: 1.849
C6-C7: 1.530
C7-C8: 1.526
C8-C9: 1.525
C9-N10: 1.459
N10-C11: 1.458
C11-C6: 1.534

angle: value (degrees)
C1-S2-C3: 98.8
S2-C3-P4: 115.7
C3-P4-C5: 100.1
C3-P4-C6: 101.3
C5-P4-C6: 100.6
P4-C6-C7: 111.0
P4-C6-C11: 109.8
C7-C6-C11: 109.6
C6-C7-C8: 110.6
C7-C8-C9: 110.7
C8-C9-N10: 113.6
C9-N10-C11: 111.6
N10-C11-C6: 114.1

CSC[P@](C)[C@H]1CN(CN)CC[C@H]2C[C@@H]21

bond: length (Å)
C1-S2: 1.801
S2-C3: 1.807
C3-P4: 1.844
P4-C5: 1.839
P4-C6: 1.850
C6-C7: 1.542
C7-N8: 1.472
N8-C9: 1.468
C9-N10: 1.443
N8-C11: 1.476
C11-C12: 1.549
C12-C13: 1.501
C13-C14: 1.504
C14-C15: 1.509
C15-C6: 1.502
C15-C13: 1.493

angle: value (degrees)
C1-S2-C3: 98.5
S2-C3-P4: 116.0
C3-P4-C5: 101.2
C3-P4-C6: 99.4
C5-P4-C6: 101.0
P4-C6-C7: 110.5
P4-C6-C15: 112.1
C7-C6-C15: 105.5
C6-C7-N8: 115.0
C7-N8-C9: 110.1
C7-N8-C11: 113.9
C9-N8-C11: 111.1
N8-C9-N10: 115.2
N8-C11-C12: 113.7

CSC[P@](C)[C@H]1CN(CN)CC[C@@H]2C[C@H]21

bond: length (Å)
C1-S2: 1.800
S2-C3: 1.806
C3-P4: 1.848
P4-C5: 1.835
P4-C6: 1.847
C6-C7: 1.547
C7-N8: 1.478
N8-C9: 1.454
C9-N10: 1.452
N8-C11: 1.472
C11-C12: 1.539
C12-C13: 1.498
C13-C14: 1.506
C14-C15: 1.509
C15-C6: 1.509
C15-C13: 1.492

angle: value (degrees)
C1-S2-C3: 98.9
S2-C3-P4: 112.6
C3-P4-C5: 98.6
C3-P4-C6: 98.0
C5-P4-C6: 100.0
P4-C6-C7: 110.7
P4-C6-C15: 112.8
C7-C6-C15: 105.6
C6-C7-N8: 113.5
C7-N8-C9: 110.2
C7-N8-C11: 114.4
C9-N8-C11: 110.6
N8-C9-N10: 109.3
N8-C11-C12: 114.8

CSC[P@](C)[C@H]1CN(CN)CC[C@@H]2C[C@@H]21

bond: length (Å)
C1-S2: 1.801
S2-C3: 1.807
C3-P4: 1.849
P4-C5: 1.836
P4-C6: 1.858
C6-C7: 1.533
C7-N8: 1.461
N8-C9: 1.468
C9-N10: 1.442
N8-C11: 1.460
C11-C12: 1.526
C12-C13: 1.508
C13-C14: 1.504
C14-C15: 1.505
C15-C6: 1.512
C15-C13: 1.503

angle: value (degrees)
C1-S2-C3: 99.0
S2-C3-P4: 112.2
C3-P4-C5: 98.0
C3-P4-C6: 98.7
C5-P4-C6: 100.3
P4-C6-C7: 109.7
P4-C6-C15: 109.5
C7-C6-C15: 111.5
C6-C7-N8: 113.6
C7-N8-C9: 109.6
C7-N8-C11: 113.7
C9-N8-C11: 110.2
N8-C9-N10: 115.4
N8-C11-C12: 114.0

CSC[P@](C)c1cccc([N+](=O)[O-])c1

bond: length (Å)
C1-S2: 1.801
S2-C3: 1.805
C3-P4: 1.854
P4-C5: 1.829
P4-C6: 1.831
C6:C7: 1.401
C7:C8: 1.389
C8:C9: 1.390
C9:C10: 1.384
C10-N11: 1.471
N11=O12: 1.222
N11-O13: 1.222
C10:C14: 1.387
C14:C6: 1.394

angle: value (degrees)
C1-S2-C3: 99.1
S2-C3-P4: 111.5
C3-P4-C5: 98.6
C3-P4-C6: 98.3
C5-P4-C6: 102.2
P4-C6-C7: 117.6
P4-C6-C14: 123.9
C7-C6-C14: 118.4
C6-C7-C8: 121.4
C7-C8-C9: 120.2
C8-C9-C10: 117.9
C9-C10-N11: 118.6
C9-C10-C14: 123.0
N11-C10-C14: 118.4

CSC[P@](C)c1ccccn1

bond: length (Å)
C1-S2: 1.801
S2-C3: 1.804
C3-P4: 1.850
P4-C5: 1.832
P4-C6: 1.845
C6:C7: 1.394
C7:C8: 1.391
C8:C9: 1.386
C9:C10: 1.392
C10:N11: 1.332
N11:C6: 1.344

angle: value (degrees)
C1-S2-C3: 99.4
S2-C3-P4: 112.2
C3-P4-C5: 98.6
C3-P4-C6: 97.4
C5-P4-C6: 99.2
P4-C6-C7: 119.6
P4-C6-N11: 118.1
C7-C6-N11: 122.3
C6-C7-C8: 119.2
C7-C8-C9: 118.5
C8-C9-C10: 118.4
C9-C10-N11: 123.7
C10-N11-C6: 117.9